Conformers (calculated, isolated molecules, atoms numbered as in the SMILES, hydrogens last, ±0.4 kJ/mol)

**C1C[C@@H]2CCNCN[C@]23CNC[C@@H]3C1**

| conformer | shape | relative energy (kJ/mol) |
| --- | --- | --- |
| 1 | C4 on C3 equatorial; N8 on C9 equatorial; C10 on C9 axial; C12 on C13 equatorial | 0.0 |
| 2 | C4 on C3 equatorial; N8 on C9 equatorial; C10 on C9 axial; C12 on C13 equatorial | 4.7 |
| 3 | C4 on C3 equatorial; N8 on C9 equatorial; C10 on C9 axial; C12 on C13 equatorial | 4.8 |
| 4 | C4 on C3 equatorial; N8 on C9 equatorial; C10 on C9 axial; C12 on C13 equatorial | 9.8 |
| 5 | C4 on C3 equatorial; N8 on C9 equatorial; C10 on C9 axial; C12 on C13 equatorial | 18.5 |

**C1C[C@@H]2CCNCN[C@]23CNC[C@H]3C1**

| conformer | shape | relative energy (kJ/mol) |
| --- | --- | --- |
| 1 | differs in other angles | 0.0 |
| 2 | differs in other angles | 11.3 |
| 3 | differs in other angles | 13.7 |
| 4 | differs in other angles | 23.0 |

**C1C[C@@H]2CCNCN[C@@H]2C1**

| conformer | shape | relative energy (kJ/mol) |
| --- | --- | --- |
| 1 | differs in other angles | 0.0 |
| 2 | differs in other angles | 9.4 |
| 3 | differs in other angles | 10.9 |
| 4 | differs in other angles | 12.3 |
| 5 | differs in other angles | 21.9 |

**C1C[C@@H]2CCNCN[C@H]2C1**

| conformer | shape | relative energy (kJ/mol) |
| --- | --- | --- |
| 1 | differs in other angles | 0.0 |
| 2 | differs in other angles | 10.6 |
| 3 | differs in other angles | 15.1 |

**C1C[C@@H]2CCNCS[C@@H]2C1**

| conformer | shape | relative energy (kJ/mol) |
| --- | --- | --- |
| 1 | differs in other angles | 0.0 |
| 2 | differs in other angles | 10.0 |
| 3 | differs in other angles | 10.8 |
| 4 | differs in other angles | 17.5 |
| 5 | differs in other angles | 21.6 |

**C1C[C@@H]2CCNCS[C@H]2C1**

| conformer | shape | relative energy (kJ/mol) |
| --- | --- | --- |
| 1 | differs in other angles | 0.0 |
| 2 | differs in other angles | 5.9 |
| 3 | differs in other angles | 10.1 |